## Enthalpies of isomers, calculated (isolated molecules, 298.15 K, machine-learned potential, ±1.2 kJ/mol)

### C9H19N5S

isomer: relative enthalpy (kJ/mol)
C#CN[C@@]1(NC)[C@H](NN)CSCCN1C: 0
C#CN[C@@]1(NC)[C@@H](NN)CSCCN1C: 11

### C19H23ClNOP

CCC[P@@](CCO[C@@H]1CCc2c(Cl)ccnc21)c1ccccc1: 0
CCC[P@@](CCO[C@H]1CCc2c(Cl)ccnc21)c1ccccc1: 1